Relaxed molecules, calculated positions (Å). Atoms in the order of the SMILES, hydrogens last

26
C10H12ClNOS
C -2.247 1.000 1.780
N -2.232 1.111 0.332
C -1.161 1.350 -0.291
C 0.246 1.583 0.200
C 0.993 0.276 0.333
C 1.044 -0.396 1.553
C 1.707 -1.612 1.674
C 2.321 -2.159 0.556
Cl 3.146 -3.675 0.693
C 2.286 -1.507 -0.670
C 1.622 -0.292 -0.776
S -1.381 1.447 -2.108
C -1.731 -0.307 -2.326
O -0.046 1.708 -2.706
H -2.249 -0.058 2.043
H -3.171 1.436 2.149
H -1.400 1.479 2.272
H 0.754 2.219 -0.525
H 0.214 2.101 1.157
H 0.572 0.034 2.426
H 1.752 -2.130 2.620
H 2.776 -1.946 -1.526
H 1.582 0.227 -1.726
H -1.902 -0.456 -3.390
H -2.623 -0.544 -1.753
H -0.874 -0.886 -1.990

Bonds of each atom but hydrogen, with their lengths:
C1: N2 1.452, H15 1.090, H16 1.086, H17 1.090
N2: C1 1.452, C3 1.262
C3: N2 1.262, C4 1.508, S12 1.833
C4: C3 1.508, C5 1.511, H18 1.090, H19 1.089
C5: C4 1.511, C6 1.394, C11 1.396
C6: C5 1.394, C7 1.390, H20 1.082
C7: C6 1.390, C8 1.388, H21 1.079
C8: C7 1.388, Cl9 1.731, C10 1.389
Cl9: C8 1.731
C10: C8 1.389, C11 1.389, H22 1.080
C11: C5 1.396, C10 1.389, H23 1.083
S12: C3 1.833, C13 1.802, O14 1.486
C13: S12 1.802, H24 1.088, H25 1.086, H26 1.087
O14: S12 1.486

Double bonds: N2=C3, S12=O14
Aromatic bonds: C5:C6, C5:C11, C6:C7, C7:C8, C8:C10, C10:C11

SMILES: C/N=C(\Cc1ccc(Cl)cc1)[S@](C)=O

---

28
C11H13ClO2S
C 1.725 -2.525 2.106
O 2.164 -1.186 2.123
C 2.631 -0.776 0.861
C 2.911 0.707 0.918
S 1.405 1.679 1.119
C 0.880 1.723 -0.566
O 1.515 1.263 -1.484
C -0.494 2.346 -0.743
C -1.516 1.247 -0.895
C -1.664 0.590 -2.116
C -2.571 -0.452 -2.256
C -3.331 -0.840 -1.161
Cl -4.469 -2.134 -1.330
C -3.195 -0.207 0.066
C -2.284 0.836 0.191
H 1.383 -2.766 3.108
H 2.537 -3.205 1.829
H 0.900 -2.658 1.400
H 1.888 -0.990 0.085
H 3.554 -1.312 0.604
H 3.393 1.041 0.002
H 3.543 0.940 1.772
H -0.733 2.975 0.114
H -0.456 2.962 -1.640
H -1.058 0.890 -2.960
H -2.692 -0.958 -3.203
H -3.794 -0.524 0.906
H -2.171 1.330 1.147

Bonds of each atom but hydrogen, with their lengths:
C1: O2 1.409, H16 1.086, H17 1.095, H18 1.094
O2: C1 1.409, C3 1.407
C3: O2 1.407, C4 1.510, H19 1.095, H20 1.098
C4: C3 1.510, S5 1.804, H21 1.088, H22 1.088
S5: C4 1.804, C6 1.765
C6: S5 1.765, O7 1.207, C8 1.519
O7: C6 1.207
C8: C6 1.519, C9 1.508, H23 1.090, H24 1.089
C9: C8 1.508, C10 1.394, C15 1.392
C10: C9 1.394, C11 1.389, H25 1.081
C11: C10 1.389, C12 1.388, H26 1.081
C12: C11 1.388, Cl13 1.731, C14 1.387
Cl13: C12 1.731
C14: C12 1.387, C15 1.390, H27 1.079
C15: C9 1.392, C14 1.390, H28 1.082

Double bond: C6=O7
Aromatic bonds: C9:C10, C9:C15, C10:C11, C11:C12, C12:C14, C14:C15

SMILES: COCCSC(=O)Cc1ccc(Cl)cc1